Distorted molecules, calculated positions (nm), displacements from the relaxed shape (nm), forces (kJ/mol/nm, ±9) and work on the way back, half of force times distance (kJ/mol). Atoms in the order of the SMILES, hydrogens last

**C=C[C@@H](N/C=C\S(C)(=O)=O)P(C)C**

atom x y z dx dy dz Fx Fy Fz work
C1 0.0456 0.2837 0.0187 -0.0017 0.0006 0.0024 932 -1824 -1329 2.9
C2 -0.0464 0.2166 0.0889 -0.0032 -0.0015 -0.0004 1214 -461 -780 1.4
C3 -0.0706 0.0660 0.0818 -0.0008 -0.0046 0.0013 -849 1460 -1154 3.8
N4 -0.0007 0.0058 -0.0311 -0.0008 0.0001 -0.0024 200 150 2205 2.7
C5 -0.0536 0.0053 -0.1504 -0.0022 -0.0011 0.0034 1295 -507 -3790 7.6
C6 0.0127 -0.0210 -0.2730 0.0009 -0.0012 -0.0023 -469 371 3036 3.9
S7 0.1807 -0.0521 -0.2856 -0.0004 -0.0024 -0.0029 196 391 2883 4.7
C8 0.1971 -0.2263 -0.2789 -0.0008 -0.0006 -0.0005 -123 -275 510 0.0
O9 0.2469 -0.0046 -0.1638 0.0022 -0.0047 -0.0010 -644 -227 -539 -0.1
O10 0.2298 -0.0041 -0.4084 0.0027 0.0015 0.0025 390 259 -1699 1.4
P11 -0.0158 -0.0148 0.2334 0.0049 0.0031 -0.0044 -577 -1402 1197 6.2
C12 -0.1274 0.0677 0.3539 0.0031 -0.0015 -0.0026 -101 -504 928 1.0
C13 -0.1199 -0.1712 0.2154 0.0002 -0.0008 0.0021 525 1401 -953 1.5
H14 0.0632 0.3880 0.0312 0.0011 -0.0014 0.0020 -52 512 126 0.3
H15 0.1119 0.2298 -0.0574 0.0033 -0.0032 0.0000 -985 846 1073 3.0
H16 -0.0988 0.2722 0.1605 0.0037 -0.0001 -0.0015 -975 451 962 2.5
H17 -0.1807 0.0553 0.0670 -0.0036 0.0014 0.0011 610 -306 74 1.3
H18 0.0998 0.0006 -0.0207 -0.0014 -0.0025 0.0026 135 -97 -365 0.4
H19 -0.1578 0.0291 -0.1569 -0.0003 0.0007 0.0011 -450 39 43 -0.1
H20 -0.0399 -0.0202 -0.3626 0.0022 -0.0013 0.0014 -809 47 -1219 1.8
H21 0.1472 -0.2657 -0.3658 0.0018 0.0023 -0.0022 -261 -387 -113 0.6
H22 0.3030 -0.2462 -0.2854 -0.0014 0.0003 -0.0007 291 -67 -8 0.2
H23 0.1579 -0.2644 -0.1819 0.0008 -0.0019 0.0027 123 300 -820 1.3
H24 -0.0914 0.1654 0.3801 -0.0010 -0.0021 -0.0003 184 456 129 0.6
H25 -0.1392 0.0104 0.4492 -0.0054 -0.0008 0.0006 511 235 -765 1.7
H26 -0.2284 0.0765 0.3176 0.0039 -0.0035 -0.0008 -419 124 -442 0.9
H27 -0.1097 -0.2331 0.2998 0.0014 0.0007 -0.0016 99 -685 1103 1.1
H28 -0.2244 -0.1471 0.1968 0.0011 0.0011 0.0007 -44 44 77 0.0
H29 -0.0800 -0.2233 0.1301 0.0007 0.0019 0.0023 54 -343 -370 0.7

Sum of the work: 53.3 kJ/mol. Energy above the relaxed shape: 53.6 kJ/mol

**C=CCCC(=O)O[C@@H](C=C)c1ccncc1**

atom x y z dx dy dz Fx Fy Fz work
C1 -0.1352 -0.2457 -0.1050 -0.0081 -0.0012 0.0038 2587 -191 -3313 16.7
C2 -0.0160 -0.2942 -0.0725 -0.0054 0.0003 -0.0048 2534 -344 2080 11.9
C3 0.0164 -0.3299 0.0811 -0.0017 0.0043 0.0072 -148 -2342 -3356 17.0
C4 0.1124 -0.2430 0.1478 -0.0022 -0.0070 0.0067 -367 5273 -9309 49.2
C5 0.0448 -0.1052 0.1491 -0.0049 -0.0046 -0.0036 6082 1209 -1063 15.8
O6 -0.0544 -0.0797 0.1984 0.0036 0.0009 -0.0041 -5340 650 2054 13.5
O7 0.1288 0.0063 0.1026 0.0022 0.0094 0.0028 -188 -3174 -207 15.4
C8 0.0663 0.1327 0.0974 -0.0008 0.0039 -0.0040 -1661 -953 2296 5.8
C9 0.1779 0.2243 0.0953 -0.0037 -0.0010 0.0007 2974 1838 286 6.3
C10 0.1914 0.3297 0.0110 0.0015 0.0004 -0.0010 70 -2094 2117 1.4
C11 -0.0326 0.1398 -0.0160 0.0000 -0.0016 -0.0055 -1356 1118 3159 9.6
C12 0.0005 0.0992 -0.1378 0.0005 -0.0039 0.0024 -361 -167 -4292 4.9
C13 -0.0950 0.1159 -0.2443 0.0002 -0.0013 -0.0042 -232 242 2568 5.6
N14 -0.2155 0.1677 -0.2163 0.0024 0.0014 0.0034 -425 -338 -2294 4.6
C15 -0.2533 0.2052 -0.0963 -0.0054 0.0024 -0.0014 3485 -1028 1695 11.8
C16 -0.1617 0.1898 0.0112 -0.0020 -0.0023 -0.0010 -299 324 -1362 -0.6
H17 -0.1459 -0.2179 -0.2101 -0.0034 -0.0036 0.0012 -401 -25 267 -0.9
H18 -0.2132 -0.2289 -0.0424 -0.0034 0.0033 -0.0023 -1885 296 1871 -1.5
H19 0.0807 -0.3082 -0.1412 0.0094 -0.0041 -0.0028 -2538 441 1163 14.5
H20 0.0641 -0.4293 0.0714 0.0018 0.0045 -0.0055 -441 111 383 1.2
H21 -0.0750 -0.3391 0.1350 -0.0004 -0.0022 0.0040 -683 -56 392 -1.0
H22 0.1397 -0.2690 0.2323 0.0020 0.0007 -0.0099 2198 -2304 7856 37.5
H23 0.2052 -0.2278 0.0820 -0.0026 -0.0004 -0.0036 -1081 -413 911 0.2
H24 0.0117 0.1440 0.1997 -0.0032 0.0039 0.0031 486 57 -1644 3.2
H25 0.2649 0.2003 0.1716 0.0046 -0.0061 0.0050 -1930 511 -1533 9.8
H26 0.1187 0.3538 -0.0580 0.0057 0.0034 0.0029 -1386 369 -1318 5.2
H27 0.2737 0.3926 0.0196 -0.0009 -0.0036 0.0034 1262 886 59 2.1
H28 0.0998 0.0688 -0.1634 0.0024 0.0068 -0.0007 371 -374 112 0.9
H29 -0.0795 0.0865 -0.3467 -0.0070 -0.0011 -0.0050 269 -16 -76 0.7
H30 -0.3463 0.2485 -0.0805 0.0014 0.0067 -0.0011 -1548 570 -7 -0.8
H31 -0.1870 0.2275 0.1080 0.0038 0.0063 -0.0036 -46 -81 502 1.2

Sum of the work: 261.2 kJ/mol. Energy above the relaxed shape: 257.2 kJ/mol

**NCN(C(=O)O)[N+](=O)[O-]**

atom x y z dx dy dz Fx Fy Fz work
N1 -0.0871 0.0753 -0.1494 0.0032 -0.0069 0.0146 2492 10060 -9320 98.8
C2 -0.1179 0.0086 -0.0512 0.0026 -0.0038 -0.0074 -2632 -1497 10626 39.9
N3 0.0072 -0.0202 0.0320 0.0109 0.0065 -0.0081 -413 -2457 192 11.0
C4 0.0550 0.0750 0.1326 0.0041 0.0023 0.0045 1590 -2565 -1660 3.4
O5 0.0056 0.1797 0.1393 0.0107 0.0017 0.0037 -2603 3057 45 11.2
O6 0.1648 0.0501 0.1969 0.0063 0.0095 0.0006 1812 -3979 391 13.1
N7 0.0737 -0.1425 -0.0099 0.0067 -0.0056 -0.0068 99 4245 4040 25.3
O8 0.1658 -0.1691 0.0719 0.0004 0.0044 0.0101 -178 -1921 -2052 14.6
O9 0.0334 -0.1920 -0.1095 0.0071 0.0007 -0.0069 538 -1321 -535 -3.3
H10 -0.0563 0.0333 -0.2307 -0.0204 0.0064 -0.0023 465 -1163 -1550 6.7
H11 -0.0472 0.1848 -0.1573 -0.0019 0.0141 -0.0109 -1671 -4029 1296 33.9
H12 -0.1780 0.0693 0.0295 0.0017 -0.0057 0.0079 986 -758 -1360 2.4
H13 -0.1867 -0.0736 -0.0646 -0.0129 0.0057 0.0010 729 -833 -211 7.2
H14 0.1946 -0.0533 0.1804 0.0085 -0.0036 0.0100 -1217 3163 97 10.4

Sum of the work: 274.5 kJ/mol. Energy above the relaxed shape: 266.5 kJ/mol

**O=C(/C=C\c1ccncc1)C[SiH3]**

atom x y z dx dy dz Fx Fy Fz work
O1 0.1331 0.1265 -0.2351 -0.0029 -0.0001 0.0072 327 2106 -4520 16.9
C2 0.1126 0.0504 -0.1479 -0.0046 -0.0060 -0.0030 1049 2198 2247 12.4
C3 0.0765 -0.0800 -0.1605 0.0083 0.0037 0.0033 -4457 -7232 -2038 35.2
C4 -0.0452 -0.1361 -0.1140 -0.0083 0.0047 -0.0106 2392 -645 779 15.6
C5 -0.1327 -0.0801 -0.0107 -0.0030 -0.0043 -0.0008 -124 2874 -317 5.9
C6 -0.1718 0.0593 -0.0255 -0.0014 0.0025 -0.0007 -353 -4493 3259 6.5
C7 -0.2588 0.1066 0.0729 -0.0004 -0.0048 0.0051 -599 2281 -2143 10.8
N8 -0.3207 0.0484 0.1734 -0.0125 0.0042 0.0015 2410 -1748 -996 19.5
C9 -0.2645 -0.0739 0.1772 0.0058 0.0093 -0.0075 -4110 -3131 7477 54.5
C10 -0.1790 -0.1479 0.1064 0.0043 -0.0008 0.0090 1170 2648 -4383 18.3
C11 0.1429 0.0950 -0.0187 -0.0106 -0.0062 -0.0123 4448 2097 1786 41.1
Si12 0.3412 0.0516 0.0299 0.0063 -0.0103 0.0024 -2379 792 -1403 13.3
H13 0.1223 -0.1460 -0.2407 -0.0011 -0.0057 -0.0028 -189 1055 1045 4.4
H14 -0.0663 -0.2448 -0.1259 -0.0079 -0.0003 0.0006 492 821 -594 2.2
H15 -0.1390 0.1109 -0.1070 -0.0027 -0.0053 0.0015 518 1590 -1760 6.2
H16 -0.2973 0.2017 0.0536 -0.0064 -0.0124 -0.0040 -272 1745 -203 9.5
H17 -0.3084 -0.1344 0.2772 0.0036 0.0025 0.0083 1049 1304 -2511 6.9
H18 -0.1580 -0.2485 0.1066 -0.0011 0.0023 -0.0066 190 -2011 1092 6.0
H19 0.1440 0.2025 -0.0024 0.0038 -0.0067 -0.0035 -43 178 -594 -0.4
H20 0.0961 0.0580 0.0603 0.0030 0.0067 -0.0089 -2305 -2071 3092 24.2
H21 0.3635 -0.0909 0.0052 0.0050 -0.0088 0.0000 214 -132 146 -1.1
H22 0.3552 0.0975 0.1665 -0.0108 0.0020 -0.0010 212 -70 443 1.4
H23 0.4105 0.1393 -0.0657 -0.0099 -0.0009 -0.0023 359 -157 96 1.8

Sum of the work: 311.1 kJ/mol. Energy above the relaxed shape: 316.6 kJ/mol